**Geometry and vibrations, calculated (gas phase, Å, at the energy minimum)**

O=C(Cc1ccco1)OC(=O)CC(F)F, C9H8F2O4

Vibrational wavenumbers, cm⁻¹: 28, 38, 53, 67, 75, 85, 118, 133, 212, 268, 308, 334, 366, 421, 489, 522, 539, 587, 611, 631, 666, 739, 755, 793, 799, 841, 888, 899, 906, 919, 955, 984, 1033, 1082, 1100, 1106, 1119, 1158, 1178, 1208, 1218, 1246, 1248, 1295, 1336, 1354, 1404, 1426, 1445, 1452, 1463, 1548, 1646, 1810, 1868, 3078, 3088, 3124, 3138, 3145, 3261, 3271, 3294
Zero-point energy: 4.474 eV
Entropy at 298.15 K (vibrations below 60 cm^-1 counted as 60): 502.3 J/(mol K)
Rotational constants (GHz): 0.808, 0.470, 0.343

23
O=C(Cc1ccco1)OC(=O)CC(F)F
H 1.302 1.883 2.563
C -0.738 -1.231 -0.597
O -0.002 -0.084 -3.633
H 3.207 2.178 0.624
H -1.016 1.428 1.165
C 1.179 1.836 1.496
H -2.059 -2.586 1.351
O 0.150 -0.965 -1.586
C -0.033 1.609 0.767
C -0.129 -2.149 0.423
H -1.521 1.416 -1.582
F -0.531 -3.317 2.402
C 0.302 1.642 -0.547
H 0.829 -1.747 0.752
C -1.034 -2.334 1.612
C -0.455 1.416 -1.802
C 2.152 1.985 0.566
H -0.251 2.189 -2.540
F -1.057 -1.197 2.354
C -0.125 0.096 -2.467
H 0.057 -3.114 -0.048
O -1.866 -0.823 -0.584
O 1.639 1.868 -0.689

Nc1cc(C(F)(F)F)c(/C=N/O)c(OC(F)(F)F)n1, C8H5F6N3O2

Vibrational wavenumbers, cm⁻¹: 24, 38, 69, 73, 85, 116, 118, 126, 171, 202, 246, 251, 278, 311, 315, 362, 382, 396, 416, 422, 434, 452, 461, 523, 537, 544, 615, 623, 627, 675, 679, 703, 733, 768, 783, 851, 873, 890, 946, 962, 998, 1052, 1113, 1164, 1197, 1216, 1239, 1253, 1258, 1278, 1293, 1304, 1322, 1408, 1445, 1469, 1540, 1617, 1646, 1675, 1687, 3147, 3229, 3601, 3725, 3839
Zero-point energy: 3.955 eV
Entropy at 298.15 K (vibrations below 60 cm^-1 counted as 60): 554.6 J/(mol K)
Rotational constants (GHz): 0.538, 0.259, 0.188

24
Nc1cc(C(F)(F)F)c(/C=N/O)c(OC(F)(F)F)n1
N -2.154 -0.466 -2.746
F 0.807 -3.592 -0.471
O 2.284 0.014 3.515
C 1.343 0.264 1.552
F -1.847 3.320 -0.189
H -2.714 0.348 -2.922
H 2.216 -0.619 4.233
F -0.194 3.467 -1.559
H -0.847 -2.482 -1.579
F -0.062 4.360 0.387
C -0.668 -1.508 -1.154
O 0.041 2.220 0.281
N 1.378 -0.487 2.582
C -1.301 -0.377 -1.683
C 0.215 -1.347 -0.104
N -1.062 0.850 -1.217
C -0.527 3.321 -0.286
C 0.912 -2.589 0.413
C -0.217 0.965 -0.221
F 2.213 -2.388 0.609
C 0.463 -0.071 0.426
H -2.587 -1.352 -2.928
F 0.377 -3.027 1.551
H 1.931 1.175 1.508

CC(C)(C)[C@H]1CCC[C@H]1Cc1ccccc1, C16H24

Vibrational wavenumbers, cm⁻¹: 26, 40, 67, 93, 98, 134, 151, 214, 226, 253, 254, 279, 301, 321, 350, 365, 375, 411, 417, 458, 501, 536, 565, 628, 639, 650, 711, 751, 782, 798, 829, 846, 859, 874, 905, 923, 931, 944, 950, 958, 982, 987, 1000, 1004, 1018, 1020, 1041, 1047, 1050, 1064, 1081, 1097, 1134, 1159, 1173, 1198, 1199, 1229, 1231, 1237, 1255, 1256, 1290, 1292, 1306, 1323, 1333, 1342, 1348, 1351, 1364, 1390, 1399, 1402, 1406, 1432, 1484, 1487, 1491, 1493, 1495, 1499, 1503, 1513, 1515, 1523, 1526, 1532, 1632, 1653, 2981, 3022, 3025, 3038, 3040, 3044, 3051, 3056, 3064, 3089, 3090, 3094, 3099, 3102, 3105, 3106, 3108, 3115, 3139, 3163, 3166, 3183, 3192, 3205
Zero-point energy: 9.886 eV
Entropy at 298.15 K (vibrations below 60 cm^-1 counted as 60): 523.7 J/(mol K)
Rotational constants (GHz): 1.071, 0.290, 0.259

40
CC(C)(C)[C@H]1CCC[C@H]1Cc1ccccc1
H 1.183 -0.978 -0.334
C -1.401 -1.904 0.914
H 0.373 0.451 1.486
H -2.539 0.263 -0.434
H -3.269 -2.668 0.094
C 1.331 3.003 -0.308
H 0.355 -3.183 0.919
H 0.513 -0.751 -2.608
H 0.529 -1.738 1.919
H 0.331 3.362 -0.516
C 3.895 2.091 0.228
H -1.450 1.479 -2.062
H -1.494 -0.094 2.154
H -2.338 -1.492 2.807
C -2.104 -0.954 1.887
H 4.891 1.731 0.443
H -1.910 -3.788 -0.046
H 4.567 4.002 -0.493
H -0.757 -2.099 -1.086
C 1.500 1.721 0.213
H -0.471 -3.078 2.476
H 0.877 0.916 -2.185
H 2.276 4.813 -0.968
C -2.377 -3.041 0.598
C -1.271 0.413 -2.197
C 0.287 -0.378 -0.505
H -3.045 -0.587 1.477
C 2.797 1.278 0.480
H -1.579 0.169 -3.212
C 3.713 3.368 -0.297
H -0.600 1.396 0.376
C 2.428 3.822 -0.563
H 2.946 0.286 0.889
C -2.047 -0.406 -1.140
C 0.214 0.080 -1.966
C -0.982 -1.254 -0.423
H -2.695 -3.537 1.516
C 0.322 0.817 0.460
C -0.173 -2.507 1.595
H -2.825 -1.024 -1.585

CC[C@]12CCC[C@H]1C[C@H](Sc1nnnn1C(F)(F)F)C2, C12H17F3N4S

Vibrational wavenumbers, cm⁻¹: 13, 26, 31, 48, 89, 103, 108, 117, 147, 182, 201, 234, 247, 261, 274, 316, 332, 371, 382, 413, 424, 450, 460, 505, 538, 556, 592, 597, 601, 617, 699, 716, 741, 780, 785, 821, 844, 865, 883, 927, 938, 944, 963, 984, 993, 1003, 1028, 1037, 1052, 1067, 1081, 1087, 1090, 1115, 1117, 1147, 1178, 1203, 1220, 1229, 1241, 1247, 1262, 1274, 1290, 1297, 1302, 1310, 1320, 1326, 1337, 1347, 1351, 1359, 1363, 1369, 1378, 1422, 1436, 1461, 1486, 1488, 1495, 1499, 1502, 1510, 1514, 1517, 3016, 3025, 3030, 3039, 3040, 3041, 3045, 3055, 3066, 3084, 3084, 3099, 3100, 3105, 3115, 3117, 3118
Zero-point energy: 8.037 eV
Entropy at 298.15 K (vibrations below 60 cm^-1 counted as 60): 579.5 J/(mol K)
Rotational constants (GHz): 0.727, 0.149, 0.135

37
CC[C@]12CCC[C@H]1C[C@H](Sc1nnnn1C(F)(F)F)C2
H 1.670 -0.913 0.844
H -1.190 0.135 0.689
F 1.004 3.413 3.951
H -1.574 -2.219 -0.067
H -0.676 -3.557 -0.778
H -0.957 -2.551 -3.032
N -2.053 4.236 2.498
C -1.322 -0.587 -2.213
H 0.225 -1.749 1.416
C -0.259 3.796 4.061
H 0.799 -0.344 -2.512
H 1.333 -2.891 -2.239
C 0.265 0.827 -0.759
C -0.886 -2.491 -0.872
C 0.103 -0.389 -1.674
N -1.795 2.584 1.086
H 3.284 -1.369 -0.429
C 1.596 -2.465 -1.266
H 3.679 -2.362 -1.819
H -2.553 -2.407 -2.300
F -0.308 5.083 4.319
N -2.530 3.674 1.458
N -0.943 3.518 2.837
H -2.045 -0.127 -1.534
H 1.729 -3.314 -0.589
F -0.805 3.137 5.073
C -0.817 2.486 1.960
H 1.309 1.150 -0.727
C -1.513 -2.100 -2.207
C -0.111 0.265 0.608
H 2.824 -0.844 -2.045
H -0.353 1.675 -1.047
H -1.459 -0.129 -3.192
C 0.609 -1.082 0.644
C 2.915 -1.714 -1.394
C 0.400 -1.642 -0.775
S 0.409 1.267 2.023

CC[C@]12CCC[C@H]1C[C@@H](Sc1nnnn1C(F)(F)F)C2, C12H17F3N4S

Vibrational wavenumbers, cm⁻¹: 15, 27, 36, 51, 99, 112, 121, 135, 156, 204, 219, 238, 245, 268, 280, 317, 349, 379, 398, 411, 422, 438, 457, 497, 536, 541, 576, 597, 616, 620, 699, 718, 745, 782, 788, 814, 845, 883, 886, 928, 930, 948, 968, 975, 995, 998, 1030, 1052, 1062, 1068, 1074, 1086, 1090, 1115, 1118, 1147, 1176, 1182, 1212, 1244, 1246, 1252, 1270, 1276, 1285, 1292, 1298, 1302, 1328, 1334, 1335, 1347, 1349, 1350, 1366, 1370, 1380, 1422, 1437, 1461, 1486, 1490, 1492, 1495, 1505, 1513, 1517, 1522, 3012, 3021, 3030, 3032, 3033, 3036, 3040, 3051, 3064, 3088, 3091, 3100, 3105, 3106, 3109, 3115, 3119
Zero-point energy: 8.046 eV
Entropy at 298.15 K (vibrations below 60 cm^-1 counted as 60): 572.7 J/(mol K)
Rotational constants (GHz): 0.679, 0.161, 0.145

37
CC[C@]12CCC[C@H]1C[C@@H](Sc1nnnn1C(F)(F)F)C2
H -3.128 1.319 1.003
N 4.369 0.254 0.392
H -1.727 2.169 2.849
C -1.911 -1.033 0.168
H -3.348 -0.752 -2.887
C -2.573 -0.715 -2.123
C 3.033 0.072 0.566
H -0.259 1.619 2.056
N 2.589 1.065 1.306
C -2.057 1.467 0.836
C -0.077 0.494 -0.442
H -0.500 -2.589 0.844
H 0.154 0.298 -1.492
C 5.303 -0.432 -0.443
H -1.647 -1.074 -2.579
C -2.371 0.680 -1.538
H -1.848 1.367 -2.204
H -1.950 2.468 0.408
N 3.667 1.862 1.561
F 5.263 0.031 -1.684
C -1.324 1.419 2.170
H -3.927 -1.324 -0.566
H -1.436 0.448 2.655
S 2.111 -1.246 -0.072
H -2.326 -1.092 1.175
H -0.399 -2.187 -0.872
H -3.348 1.117 -1.316
C -0.563 -1.772 0.128
F 4.997 -1.721 -0.473
C -2.905 -1.542 -0.882
H 0.491 -0.415 1.446
C -1.603 0.456 -0.220
C 0.456 -0.667 0.388
N 4.731 1.410 1.022
H -2.830 -2.618 -1.039
H 0.371 1.448 -0.169
F 6.521 -0.280 0.026

CC[C@]12CCC[C@@H]1C[C@H](Sc1nnnn1C(F)(F)F)C2, C12H17F3N4S

Vibrational wavenumbers, cm⁻¹: 15, 24, 36, 50, 66, 105, 120, 132, 159, 170, 213, 222, 240, 262, 290, 303, 341, 347, 381, 398, 424, 469, 480, 522, 533, 570, 597, 604, 616, 667, 697, 708, 718, 744, 774, 785, 797, 860, 884, 902, 925, 967, 975, 984, 991, 995, 1033, 1043, 1064, 1068, 1085, 1087, 1105, 1114, 1122, 1148, 1161, 1194, 1209, 1220, 1242, 1260, 1267, 1274, 1284, 1294, 1301, 1302, 1308, 1310, 1326, 1339, 1349, 1364, 1370, 1382, 1417, 1423, 1437, 1461, 1487, 1489, 1496, 1506, 1508, 1509, 1519, 1523, 2976, 3040, 3041, 3047, 3050, 3054, 3058, 3068, 3082, 3093, 3104, 3106, 3115, 3116, 3119, 3120, 3129
Zero-point energy: 8.045 eV
Entropy at 298.15 K (vibrations below 60 cm^-1 counted as 60): 578.8 J/(mol K)
Rotational constants (GHz): 0.710, 0.163, 0.157

37
CC[C@]12CCC[C@@H]1C[C@H](Sc1nnnn1C(F)(F)F)C2
C 2.028 0.104 0.619
H 0.733 0.141 -2.666
C 0.180 -0.060 -1.746
H 3.533 2.154 -1.334
H 2.241 -0.805 0.053
H -1.333 0.450 0.476
N -1.590 -0.550 3.113
C -1.187 -1.615 2.455
N -2.057 -2.624 2.726
F -2.884 -4.704 2.918
H 0.041 3.265 -0.880
C 0.360 1.135 -0.791
N -2.727 -0.921 3.773
C 2.588 1.658 -1.550
H -0.619 2.434 -2.283
C 1.806 1.290 -0.303
H 0.616 -0.965 -1.320
H 1.515 2.340 -3.340
C -2.176 -3.921 2.138
H -1.333 -1.102 -2.886
H 2.837 0.240 1.333
C 0.207 2.438 -1.574
H 1.919 3.634 -2.239
H -1.784 0.545 -2.464
H 0.722 0.353 2.375
H 2.811 0.775 -2.150
C 1.586 2.599 -2.285
C -1.274 -0.348 -2.103
S 0.194 -1.740 1.420
C -0.347 0.902 0.542
N -3.031 -2.140 3.551
H -1.830 -0.726 -1.246
F -2.764 -3.851 0.951
C 0.651 0.018 1.344
F -0.967 -4.437 1.968
H -0.462 1.850 1.072
H 1.794 2.183 0.336